# Reaction enthalpies from bond strengths, calculated (isolated molecules, 298.15 K, bond dissociation enthalpies in kcal/mol, from a machine-learned potential, ±0.6 kcal/mol)

CN(C)C1CCN(O)C(=O)C1 + CCl → C + CN(C)C1CCN(O)C(=O)C1Cl: ΔH -1.7 kcal/mol
  broken: H-C in CN(C)C1CCN(O)C(=O)C1 94.5, C-Cl in CCl 83.6
  formed: H-C in C 104.7, C-Cl in CN(C)C1CCN(O)C(=O)C1Cl 75.1